**Calculated geometry of C[S@](=O)[C@H]1C(=O)OC[C@H]1c1ccco1, C9H10O4S (gas phase, Å, at the energy minimum)**

Rotational constants (GHz): 1.123, 0.485, 0.415

24
C[S@](=O)[C@H]1C(=O)OC[C@H]1c1ccco1 C9H10O4S
H -0.2091 -1.6923 4.0183
C -1.9137 0.7210 -0.4506
O -0.3103 -1.8370 -1.1321
C 0.4002 0.7203 -0.9799
H 2.7137 -0.3956 -2.3252
O 0.5769 0.9742 2.3008
C -0.7597 -0.7938 2.0263
H -1.4409 -1.4943 1.5772
C -0.1027 -0.9050 3.2942
O -0.0863 1.1400 -3.3313
S 0.9147 -1.0333 -0.8999
C -0.4607 0.9746 -2.2063
H -2.7148 1.3507 -0.0771
H -0.4984 2.1238 0.3492
H 1.2388 -0.8019 -3.2603
H 1.3620 0.5387 4.1644
O -1.7577 0.9995 -1.8518
C -0.3133 0.3605 1.4685
C 0.6907 0.1858 3.4041
C 1.8678 -1.0750 -2.4175
C -0.5581 1.0476 0.1768
H 2.2200 -2.0996 -2.5072
H 1.3070 1.3210 -1.0017
H -2.1662 -0.3301 -0.3391